# Calculated electron affinities of radicals (gas phase, 298.15 K, ±0.02 eV)

radical	anion	electron affinity (eV)
[CH2]C(=O)NC=CC(=O)O	[CH2-]C(=O)NC=CC(=O)O	2.273
CC(=O)[N]C=CC(=O)O	CC(=O)[N-]C=CC(=O)O	3.596
CC(=O)NC=CC([O])=O	CC(=O)NC=CC(=O)[O-]	3.953
[CH2]C(=O)NC=CCF	[CH2-]C(=O)NC=CCF	2.209
CC(=O)[N]C=CCF	CC(=O)[N-]C=CCF	2.723
[CH2]C(=O)NC=CCN	[CH2-]C(=O)NC=CCN	1.813
CC(=O)[N]C=CCN	CC(=O)[N-]C=CCN	2.482